Effects of one substituent, calculated (isolated molecules, 298.15 K, machine-learned potential, ±2 kJ/mol)

**Bond dissociation enthalpy**

| substituent | molecule | product | bond dissociation enthalpy (kJ/mol) |
| --- | --- | --- | --- |
| aminomethyl | CC(C)COC(=O)C(O)CN | [CH2]C(C)C + NCC(O)C([O])=O | 380.9 |
| acetyl | CC(=O)C(O)C(=O)OCC(C)C | CC(=O)C(O)C([O])=O + [CH2]C(C)C | 383.0 |
| acetamido | CC(=O)NC(O)C(=O)OCC(C)C | CC(=O)NC(O)C([O])=O + [CH2]C(C)C | 386.8 |
| formyl | CC(C)COC(=O)C(O)C=O | [CH2]C(C)C + [O]C(=O)C(O)C=O | 388.4 |
| carbamoyl | CC(C)COC(=O)C(O)C(N)=O | [CH2]C(C)C + NC(=O)C(O)C([O])=O | 388.8 |
| ethyl | CCC(O)C(=O)OCC(C)C | CCC(O)C([O])=O + [CH2]C(C)C | 388.8 |
| acetoxy | CC(=O)OC(O)C(=O)OCC(C)C | CC(=O)OC(O)C([O])=O + [CH2]C(C)C | 389.5 |
| benzyl | CC(C)COC(=O)C(O)Cc1ccccc1 | [CH2]C(C)C + [O]C(=O)C(O)Cc1ccccc1 | 390.0 |
| vinyl | C=CC(O)C(=O)OCC(C)C | C=CC(O)C([O])=O + [CH2]C(C)C | 392.8 |
| hydroxymethyl | CC(C)COC(=O)C(O)CO | [CH2]C(C)C + [O]C(=O)C(O)CO | 393.9 |
| carboxy | CC(C)COC(=O)C(O)C(=O)O | [CH2]C(C)C + [O]C(=O)C(O)C(=O)O | 394.9 |
| trifluoromethyl | CC(C)COC(=O)C(O)C(F)(F)F | [CH2]C(C)C + [O]C(=O)C(O)C(F)(F)F | 398.4 |

| substituent | molecule | product | bond dissociation enthalpy (kJ/mol) |
| --- | --- | --- | --- |
| chloro | O=C(OCCl)C(O)Cl | O=[C]C(O)Cl + [O]CCl | 409.2 |
| methylthio | CSCOC(=O)C(O)Cl | CSC[O] + O=[C]C(O)Cl | 415.9 |
| trifluoromethyl | O=C(OCC(F)(F)F)C(O)Cl | O=[C]C(O)Cl + [O]CC(F)(F)F | 422.3 |
| methylsulfonyl | CS(=O)(=O)COC(=O)C(O)Cl | CS(=O)(=O)C[O] + O=[C]C(O)Cl | 422.6 |
| carbamoyl | NC(=O)COC(=O)C(O)Cl | NC(=O)C[O] + O=[C]C(O)Cl | 422.8 |
| tert-butyl | CC(C)(C)COC(=O)C(O)Cl | CC(C)(C)C[O] + O=[C]C(O)Cl | 430.0 |
| phenyl | O=C(OCc1ccccc1)C(O)Cl | O=[C]C(O)Cl + [O]Cc1ccccc1 | 430.3 |
| carboxy | O=C(O)COC(=O)C(O)Cl | [O]CC(=O)O + O=[C]C(O)Cl | 430.3 |
| methyl | CCOC(=O)C(O)Cl | CC[O] + O=[C]C(O)Cl | 431.6 |
| aminomethyl | NCCOC(=O)C(O)Cl | NCC[O] + O=[C]C(O)Cl | 431.9 |
| benzyl | O=C(OCCc1ccccc1)C(O)Cl | O=[C]C(O)Cl + [O]CCc1ccccc1 | 432.0 |
| methoxycarbonyl | COC(=O)COC(=O)C(O)Cl | COC(=O)C[O] + O=[C]C(O)Cl | 434.6 |

**Deprotonation enthalpy**

| substituent | molecule | product | deprotonation enthalpy (kJ/mol) |
| --- | --- | --- | --- |
| nitro | NC(O)C(=O)OC[N+](=O)[O-] | NC(O)C(=O)O[CH-][N+](=O)[O-] | 1433.1 |
| formyl | NC(O)C(=O)OCC=O | NC(O)C(=O)O[CH-]C=O | 1444.9 |
| acetyl | CC(=O)COC(=O)C(N)O | CC(=O)[CH-]OC(=O)C(N)O | 1457.5 |
| carboxy | NC(O)C(=O)OCC(=O)O | NC(O)C(=O)O[CH-]C(=O)O | 1481.2 |
| methoxycarbonyl | COC(=O)COC(=O)C(N)O | COC(=O)[CH-]OC(=O)C(N)O | 1496.5 |
| methylsulfonyl | CS(=O)(=O)COC(=O)C(N)O | CS(=O)(=O)[CH-]OC(=O)C(N)O | 1497.2 |
| cyano | N#CCOC(=O)C(N)O | N#C[CH-]OC(=O)C(N)O | 1501.8 |
| carbamoyl | NC(=O)COC(=O)C(N)O | NC(=O)[CH-]OC(=O)C(N)O | 1515.3 |